**Dissociation curves, computed (isolated molecules, molecules kept rigid in the shapes that they have in contact, zero with the same shapes far apart, machine-learned potential, ±0.1 kcal/mol)**

CP(C)CCl and c1ccsc1, Cl···C

distance (Å): interaction energy (kcal/mol)
3.23: -2.3
3.43: -3.5
3.63: -3.8
3.83: -3.6
4.03: -3.2
4.33: -2.5
4.63: -2.0
5.13: -1.2
5.63: -0.8
6.63: -0.3
7.63: -0.1
9.63: 0.0

[NH4+] and O=C=O, H···O

1.41: -3.2
1.61: -8.5
1.81: -9.6
2.01: -9.0
2.21: -7.9
2.51: -6.2
2.81: -4.9
3.31: -3.4
3.81: -2.4
4.81: -1.4
5.81: -0.9
7.81: -0.5

Nc1ccccc1 and [H][H], C···H

2.63: -0.6
2.83: -1.0
3.03: -1.2
3.23: -1.1
3.43: -1.0
3.73: -0.8
4.03: -0.6
4.53: -0.4
5.03: -0.2
6.03: -0.1
7.03: 0.0
9.03: 0.0

C[NH3+] and F, H···F

1.43: -5.5
1.63: -10.4
1.83: -11.4
2.03: -10.9
2.23: -9.9
2.53: -8.3
2.83: -7.0
3.33: -5.3
3.83: -4.2
4.83: -2.9
5.83: -2.1
7.83: -1.3